Geometry, calculated (isolated molecules, Å, at the energy minimum)

30
C14H15N
C 4.20 0.71 3.16
H -3.08 -0.61 -4.49
C 2.03 0.84 2.01
C -2.66 -0.78 -3.51
C -1.47 1.45 0.68
C -0.13 0.94 0.84
H -3.30 1.63 -0.29
C -1.50 -2.19 -1.96
C 0.68 1.32 1.85
C 2.85 1.20 3.01
H -1.97 -2.64 -5.15
C -2.78 0.19 -2.53
H -3.29 1.12 -2.76
H 4.70 1.76 4.93
H 0.31 2.02 2.60
C -1.61 -1.21 -0.98
C -2.38 1.08 -0.25
H -1.02 -3.13 -1.72
H 4.55 0.01 2.41
H -1.24 -1.41 0.01
H 6.02 0.67 4.24
H 2.40 0.14 1.26
C -2.24 0.01 -1.25
C 5.02 1.07 4.16
H 2.49 1.91 3.76
H 0.25 0.25 0.10
H -1.76 2.25 1.36
H -1.16 -3.62 -4.09
C -2.00 -1.98 -3.24
N -1.93 -2.98 -4.21

Structure: C=C/C=C/C=C/C=C\c1ccc(N)cc1

24
C9H13NO
C -1.44 0.37 -1.43
H 2.93 2.44 -0.34
H -2.42 2.13 -2.05
C 1.14 0.39 0.06
H -1.11 0.10 -2.42
H 1.70 2.98 0.83
C -1.70 -1.94 -0.58
C 2.02 0.38 1.06
H -2.46 1.77 -0.23
H -1.38 -2.31 -1.56
C -1.05 -0.57 -0.34
C 2.71 2.59 0.72
H -0.73 -4.36 2.08
H 3.43 3.28 1.15
H 0.96 1.27 -0.55
N 0.40 -0.75 -0.33
C -1.34 -2.91 0.45
O 2.86 1.38 1.44
H 2.17 -0.51 1.67
H -2.78 -1.82 -0.61
C -2.15 1.49 -1.23
H -1.41 -0.18 0.62
C -1.01 -3.68 1.32
H 0.65 -1.55 0.24

Structure: C#CC[C@H](C=C)N/C=C/OC

19
C5H11NO2
C -0.06 -1.65 -1.33
H 2.00 -1.45 -0.69
N -0.73 -1.65 -0.25
H -1.80 0.19 1.22
O 1.40 0.22 -1.78
H -0.55 2.81 1.56
O -0.17 1.15 0.40
C 1.37 -1.17 -1.54
H 1.77 -1.65 -2.43
H -0.44 0.49 2.33
C -0.73 2.43 0.56
H -0.43 -1.84 1.78
C -0.71 0.21 1.31
H 0.95 -1.09 0.97
H -0.58 -1.98 -2.22
H 0.91 0.65 -1.06
H -0.26 3.08 -0.17
H -1.81 2.40 0.38
C -0.14 -1.16 0.98

Structure: COCC/N=C\CO

31
C7H15N5O2S2
N -3.53 -1.52 -0.42
H 1.96 1.32 -1.57
C -0.34 0.79 0.99
C -2.04 1.06 -1.17
H 2.24 -3.10 2.14
H -1.65 -2.10 -0.14
N 2.97 0.10 0.75
O 0.29 -2.13 1.00
C 1.26 1.63 -0.79
C 0.64 0.40 -0.14
H -3.10 1.13 -1.33
H 0.19 -0.04 -2.22
N 1.73 -0.45 0.40
H -5.20 -0.82 -0.81
N 2.48 -2.31 1.57
H 3.44 0.42 -0.08
C -0.13 -0.41 -1.24
C 1.42 -1.66 1.01
H -1.50 1.60 -1.95
H 0.13 -1.46 -1.18
S -1.69 1.87 0.45
N -1.58 -0.30 -1.19
H 3.33 -1.80 1.73
H 0.55 2.79 1.91
H 0.47 2.21 -1.27
H 2.82 0.89 1.38
S 0.45 1.56 2.43
H -0.77 -0.13 1.39
C -2.27 -1.32 -0.56
H 1.77 2.27 -0.08
O -4.32 -0.51 -1.02

Structure: C[C@]1(N(N)C(N)=O)CN(/C=N\O)CS[C@@H]1S